Vibrations (computed, isolated molecules, harmonic):

CSC(=O)Cc1ccc([N+](=O)[O-])cc1, C9H9NO3S

Frequencies (harmonic, cm-1): 20, 22, 52, 59, 100, 102, 152, 185, 229, 277, 325, 361, 383, 417, 478, 511, 529, 573, 640, 652, 685, 730, 746, 781, 824, 850, 872, 885, 938, 983, 984, 993, 997, 1036, 1060, 1123, 1134, 1199, 1210, 1227, 1310, 1338, 1348, 1357, 1387, 1450, 1468, 1478, 1480, 1534, 1586, 1648, 1656, 1739, 3063, 3066, 3122, 3168, 3169, 3188, 3201, 3236, 3236
Zero-point energy: 106.6 kcal/mol
Entropy at 298.15 K (vibrations below 60 cm^-1 counted as 60): 493.2 J/(mol K)
Rotational constants (GHz): 1.546, 0.256, 0.247

CSC(=O)Cc1cccs1, C7H8OS2

Frequencies (harmonic, cm-1): 20, 22, 75, 98, 132, 199, 236, 282, 356, 480, 507, 532, 574, 622, 680, 710, 743, 756, 774, 844, 870, 913, 937, 983, 989, 1047, 1068, 1100, 1174, 1229, 1284, 1317, 1356, 1399, 1468, 1471, 1478, 1480, 1577, 1743, 3059, 3066, 3117, 3167, 3168, 3210, 3226, 3254
Zero-point energy: 84.0 kcal/mol
Entropy at 298.15 K (vibrations below 60 cm^-1 counted as 60): 432.8 J/(mol K)
Rotational constants (GHz): 2.185, 0.551, 0.503

CSCC(=O)SC, C4H8OS2

Frequencies (harmonic, cm-1): 43, 88, 92, 109, 173, 184, 219, 277, 356, 495, 589, 676, 725, 749, 776, 888, 976, 983, 987, 1014, 1078, 1213, 1258, 1356, 1363, 1453, 1468, 1472, 1479, 1492, 1728, 3048, 3064, 3065, 3133, 3141, 3154, 3165, 3166
Zero-point energy: 72.5 kcal/mol
Entropy at 298.15 K (vibrations below 60 cm^-1 counted as 60): 406.1 J/(mol K)
Rotational constants (GHz): 3.627, 0.997, 0.894

CSCC(=O)SCCO, C5H10O2S2

Frequencies (harmonic, cm-1): 30, 50, 71, 93, 130, 171, 180, 205, 266, 298, 350, 381, 458, 515, 586, 669, 696, 724, 774, 837, 890, 948, 984, 1002, 1042, 1076, 1098, 1191, 1210, 1234, 1256, 1318, 1363, 1391, 1419, 1441, 1454, 1472, 1491, 1513, 1732, 3042, 3050, 3066, 3073, 3105, 3134, 3140, 3144, 3153, 3811
Zero-point energy: 94.0 kcal/mol
Entropy at 298.15 K (vibrations below 60 cm^-1 counted as 60): 449.9 J/(mol K)
Rotational constants (GHz): 1.810, 0.661, 0.615